# Calculated bonds broken and formed (gas phase, 298.15 K, bond dissociation enthalpies in kJ/mol, from a machine-learned potential, ±2 kJ/mol)

C=CC(CF)OC(C)=N + hydrogen, [H][H] -> C=CCOC(C)=N + fluoromethane, CF: ΔH -20.8 kJ/mol
  broken: C-C in C=CC(CF)OC(C)=N 313.8, H-H in hydrogen, [H][H] 435.4
  formed: C-H in C=CCOC(C)=N 347.3, C-H in fluoromethane, CF 422.7